## Calculated isomers (gas phase, 298.15 K)

### C17H18O (±0.3 kcal/mol)

isomer	ΔH relative to the lowest isomer listed (kcal/mol)
Cc1ccc(/C=C(/O)Cc2ccc(C)cc2)cc1	2.3
Cc1ccc(/C=C(\O)Cc2ccc(C)cc2)cc1	0.0

### C8H13NO4 (±0.2 kcal/mol)

isomer	ΔH relative to the lowest isomer listed (kcal/mol)
COC(=O)[C@@H]1CCCC[C@@H]1[N+](=O)[O-]	1.5
COC(=O)[C@@H]1CCCC[C@H]1[N+](=O)[O-]	0.0

### C11H18 (±0.2 kcal/mol)

isomer	ΔH relative to the lowest isomer listed (kcal/mol)
C/C=C/C=C/C=C\C(C)(C)C	3.9
C/C=C/C=C\C=C/C(C)(C)C	5.6
C/C=C/C=C\C=C\C(C)(C)C	1.3
C/C=C/C=C/C=C/C(C)(C)C	0.0

### C7H11ClO2S2 (±0.2 kcal/mol)

isomer	ΔH relative to the lowest isomer listed (kcal/mol)
C=C[C@@H](S/C=C/CCl)S(C)(=O)=O	0.0
C=C[C@@H](S/C=C\CCl)S(C)(=O)=O	1.0

### C19H22N4 (±1 kcal/mol)

isomer	ΔH relative to the lowest isomer listed (kcal/mol)
Cc1nnn(C[C@@H](CCCc2ccccc2)c2ccccc2)n1	31.9
C[C@@H]1CCc2ccccc2[C@@H]1/C=C/[C@H]1Cc2ncnnc2CN1	44.2
c1cc(Cc2cnc(CC3CCCCC3)cn2)c2nc[nH]c2c1	0.0

### C13H17F2N5O3 (±1 kcal/mol)

isomer	ΔH relative to the lowest isomer listed (kcal/mol)
CC(C)[C@@H](F)C(C)(C)n1c(F)cc(Oc2nnon2)c1C(N)=O	59.1
O=C(O)[C@@]12CC[C@@](NCc3cncnn3)(C(F)F)[C@@H]1N[C@@H](O)C2	0.0

### C7H14N2O2 (±0.2 kcal/mol)

isomer	ΔH relative to the lowest isomer listed (kcal/mol)
CN(C)[C@@H](O)[C@@H](O)CCC#N	0.0
CN(C)[C@@H](O)[C@H](O)CCC#N	0.3

### C9H16BN5O4 (±0.8 kcal/mol)

isomer	ΔH relative to the lowest isomer listed (kcal/mol)
Nc1nc(C(=O)N[C@@H]2OCCCC[C@@H]2B(O)O)n[nH]1	0.0
N#CCN(B(O)O)[C@@H]1NC[C@H]2OCC[C@@]2(/C=N/O)N1	44.6